Electron affinities of radicals, calculated (isolated molecules, 298.15 K, machine-learned potential, ±2 kJ/mol)

radical: anion | electron affinity (kJ/mol)
COc1cccc(C(=O)[CH]CO)c1: COc1cccc(C(=O)[CH-]CO)c1 | 232.9
COc1cccc(C(=O)CC[O])c1: COc1cccc(C(=O)CC[O-])c1 | 252.4
COc1cccc(C(=O)[CH]F)c1: COc1cccc(C(=O)[CH-]F)c1 | 201.5
COc1cccc(C(=O)[CH]NC(C)=O)c1: COc1cccc(C(=O)[CH-]NC(C)=O)c1 | 201.3
COc1cccc(C(=O)C[N]C(C)=O)c1: COc1cccc(C(=O)C[N-]C(C)=O)c1 | 305.5
[CH2]C(=O)NCC(=O)c1cccc(OC)c1: [CH2-]C(=O)NCC(=O)c1cccc(OC)c1 | 180.3
COc1cccc(C(=O)[CH]S(C)(=O)=O)c1: COc1cccc(C(=O)[CH-]S(C)(=O)=O)c1 | 322.8
[CH2]S(=O)(=O)CC(=O)c1cccc(OC)c1: [CH2-]S(=O)(=O)CC(=O)c1cccc(OC)c1 | 245.9
COc1cccc(C(=O)[CH]SC)c1: COc1cccc(C(=O)[CH-]SC)c1 | 187.8
[CH2]S(=O)(=O)CC(=O)c1cccc(CO)c1: [CH2-]S(=O)(=O)CC(=O)c1cccc(CO)c1 | 261.5
CS(=O)(=O)[CH]C(=O)c1cccc(CO)c1: CS(=O)(=O)[CH-]C(=O)c1cccc(CO)c1 | 331.7
CS(=O)(=O)CC(=O)c1cccc(C[O])c1: CS(=O)(=O)CC(=O)c1cccc(C[O-])c1 | 251.6
[CH2]S(=O)(=O)CC(=O)c1cccc(F)c1: [CH2-]S(=O)(=O)CC(=O)c1cccc(F)c1 | 257.9
CS(=O)(=O)[CH]C(=O)c1cccc(F)c1: CS(=O)(=O)[CH-]C(=O)c1cccc(F)c1 | 334.2
[CH2]S(=O)(=O)CC(=O)c1cccc(N)c1: [CH2-]S(=O)(=O)CC(=O)c1cccc(N)c1 | 246.7
CS(=O)(=O)[CH]C(=O)c1cccc(N)c1: CS(=O)(=O)[CH-]C(=O)c1cccc(N)c1 | 317.0
CS(=O)(=O)CC(=O)c1cccc([NH])c1: CS(=O)(=O)CC(=O)c1cccc([NH-])c1 | 220.9
[CH2]S(=O)(=O)CC(=O)c1cccc(O)c1: [CH2-]S(=O)(=O)CC(=O)c1cccc(O)c1 | 256.9
CS(=O)(=O)[CH]C(=O)c1cccc(O)c1: CS(=O)(=O)[CH-]C(=O)c1cccc(O)c1 | 320.8
CS(=O)(=O)CC(=O)c1cccc([O])c1: CS(=O)(=O)CC(=O)c1cccc([O-])c1 | 282.1
[CH2]S(=O)(=O)CC(=O)c1cccc(S)c1: [CH2-]S(=O)(=O)CC(=O)c1cccc(S)c1 | 258.7
CS(=O)(=O)[CH]C(=O)c1cccc(S)c1: CS(=O)(=O)[CH-]C(=O)c1cccc(S)c1 | 332.8
CS(=O)(=O)CC(=O)c1cccc([S])c1: CS(=O)(=O)CC(=O)c1cccc([S-])c1 | 271.0
[CH2]S(=O)(=O)CC(=O)c1cccc([N+](=O)[O-])c1: [CH2-]S(=O)(=O)CC(=O)c1cccc([N+](=O)[O-])c1 | 277.7
CS(=O)(=O)[CH]C(=O)c1cccc([N+](=O)[O-])c1: CS(=O)(=O)[CH-]C(=O)c1cccc([N+](=O)[O-])c1 | 356.0
[CH2]S(=O)(=O)c1cccc(C(=O)CBr)c1: [CH2-]S(=O)(=O)c1cccc(C(=O)CBr)c1 | 260.0
CS(=O)(=O)c1cccc(C(=O)[CH]Br)c1: CS(=O)(=O)c1cccc(C(=O)[CH-]Br)c1 | 263.2